Enthalpies of homolysis (computed, gas phase, 298.15 K, from a machine-learned potential, ±0.02 eV)

CNC(=O)C(N)CO:

bond: radicals formed, enthalpy of homolysis (eV)
- C-C: CNC(=O)[CH]N + [CH2]O, 3.213
- C-N: CNC(=O)[CH]CO + [NH2], 3.678
- C-C: CN[C]=O + N[CH]CO, 3.683
- C-H: CNC(=O)[C](N)CO + [H], 3.791
- C-H: CNC(=O)C(N)[CH]O + [H], 4.034
- C-H: [CH2]NC(=O)C(N)CO + [H], 4.040
- C-O: [CH2]C(N)C(=O)NC + [OH], 4.236
- C-N: [CH3] + [NH]C(=O)C(N)CO, 4.249
- C-N: C[NH] + NC([C]=O)CO, 4.324
- N-H: CNC(=O)C([NH])CO + [H], 4.376
- O-H: CNC(=O)C(N)C[O] + [H], 4.645
- N-H: C[N]C(=O)C(N)CO + [H], 4.755

COC(=O)CC(=O)c1cccc(O)c1:

- C-C: [CH2]C(=O)OC + O=[C]c1cccc(O)c1, 3.432
- C-C: CO[C]=O + [CH2]C(=O)c1cccc(O)c1, 3.747
- C-O: [CH3] + [O]C(=O)CC(=O)c1cccc(O)c1, 3.855
- O-H: COC(=O)CC(=O)c1cccc([O])c1 + [H], 3.874
- C-H: COC(=O)[CH]C(=O)c1cccc(O)c1 + [H], 4.158
- C-C: COC(=O)C[C]=O + Oc1c[c]ccc1, 4.311
- C-H: [CH2]OC(=O)CC(=O)c1cccc(O)c1 + [H], 4.327
- C-O: C[O] + O=[C]CC(=O)c1cccc(O)c1, 4.366
- C-O: COC(=O)CC(=O)c1c[c]ccc1 + [OH], 4.859
- C-H: COC(=O)CC(=O)c1[c]c(O)ccc1 + [H], 4.903
- C-H: COC(=O)CC(=O)c1c[c]cc(O)c1 + [H], 4.906
- C-H: COC(=O)CC(=O)c1[c]ccc(O)c1 + [H], 4.910
- C-H: COC(=O)CC(=O)c1cc[c]c(O)c1 + [H], 4.962

CC(=O)c1ncccc1N(C)C:

- C-N: C[N]c1cccnc1C(C)=O + [CH3], 3.111
- C-C: [CH3] + CN(C)c1cccnc1[C]=O, 3.737
- C-C: C[C]=O + CN(C)c1[c]nccc1, 3.748
- C-H: [CH2]N(C)c1cccnc1C(C)=O + [H], 3.896
- C-N: CC(=O)c1[c]cccn1 + C[N]C, 3.991
- C-H: [CH2]C(=O)c1ncccc1N(C)C + [H], 4.143
- C-H: CC(=O)c1n[c]ccc1N(C)C + [H], 4.685
- C-H: CC(=O)c1ncc[c]c1N(C)C + [H], 4.817
- C-H: CC(=O)c1nc[c]cc1N(C)C + [H], 4.869